**Isomers (calculated, gas phase, 298.15 K)**

C5H9NS2 (±0.8 kJ/mol):

isomer	ΔH relative to the lowest isomer listed (kJ/mol)
C=C[C@H](S)N/C=C\S	0.0
C=C[C@H](S)N/C=C/S	3.9

C9H13NO3 (±1 kJ/mol):

isomer	ΔH relative to the lowest isomer listed (kJ/mol)
C=C[C@H](C[C@@H](C=C)[N+](=O)[O-])[C@H]1CO1	4.4
C=C[C@H](C[C@@H](C=C)[N+](=O)[O-])[C@@H]1CO1	1.5
C=C[C@@H](C[C@@H](C=C)[C@H]1CO1)[N+](=O)[O-]	1.6
C=C[C@@H](C[C@@H](C=C)[C@@H]1CO1)[N+](=O)[O-]	0.0

C4H7FO4 (±1.7 kJ/mol):

isomer	ΔH relative to the lowest isomer listed (kJ/mol)
O=C(OCF)[C@H](O)CO	0.0
COCOC(=O)[C@H](O)F	27.3

C10H18F3NO2 (±1.1 kJ/mol):

isomer	ΔH relative to the lowest isomer listed (kJ/mol)
CN(CCO)[C@H]1CCCC[C@@H]1OC(F)(F)F	0.0
CN(CCO)[C@H]1CCCC[C@H]1OC(F)(F)F	6.8

C10H12O2 (±0.9 kJ/mol):

isomer	ΔH relative to the lowest isomer listed (kJ/mol)
CC(=O)CC/C=C\c1ccco1	4.6
CC(=O)CC/C=C/c1ccco1	0.0

C5H8O4Si (±0.8 kJ/mol):

isomer	ΔH relative to the lowest isomer listed (kJ/mol)
O=C([SiH3])/C=C/[C@H](O)C(=O)O	4.5
O=C([SiH3])/C=C\[C@H](O)C(=O)O	0.0

C6H12N2 (±1.5 kJ/mol):

isomer	ΔH relative to the lowest isomer listed (kJ/mol)
NC[C@H]1C[N@]1C1CC1	38.0
C=CC[C@H]1C[N@]1CN	0.0
N[N@]1C[C@H]1C1CCC1	91.5
N[C@H]1C[N@]1C1CCC1	15.4

C13H16N2 (±1 kJ/mol):

isomer	ΔH relative to the lowest isomer listed (kJ/mol)
N#C[C@@H]1CC[C@H](c2ccc(N)cc2)CC1	0.0
N#C[C@@H]1CC[C@@H](c2ccc(N)cc2)CC1	1.0